**Bonds broken and formed (computed, gas phase, 298.15 K, bond dissociation enthalpies in kJ/mol, ±2 kJ/mol)**

NC(=O)SC1CC1S + water (O) → O=C(O)SC1CC1S + ammonia (N); broken C-N in NC(=O)SC1CC1S 396.4, O-H in water (O) 496.4; formed C-O in O=C(O)SC1CC1S 433.1, N-H in ammonia (N) 448.6; ΔH 892.8 - 881.7 = 11.1 kJ/mol

NC(=O)c1ccnnc1 + chlorine (ClCl) → NC(=O)Cl + Clc1ccnnc1; broken C-C in NC(=O)c1ccnnc1 409.0, Cl-Cl in chlorine (ClCl) 242.0; formed C-Cl in NC(=O)Cl 353.2, C-Cl in Clc1ccnnc1 394.8; ΔH 651.0 - 748.0 = -97.0 kJ/mol

NC(=O)c1cncnn1 + chloromethane (CCl) → methane (C) + NC(=O)c1nncnc1Cl; broken H-C in NC(=O)c1cncnn1 453.3, C-Cl in chloromethane (CCl) 349.7; formed H-C in methane (C) 438.0, C-Cl in NC(=O)c1nncnc1Cl 367.5; ΔH 803.0 - 805.5 = -2.5 kJ/mol